Electron affinities of radicals, computed (gas phase, 298.15 K, machine-learned potential, ±2 kJ/mol)

radical	anion	electron affinity (kJ/mol)
C#CC=CC(=O)[CH]OC(F)(F)F	C#CC=CC(=O)[CH-]OC(F)(F)F	248.9
[C]#CC=CC(=O)COC(F)(F)F	[C-]#CC=CC(=O)COC(F)(F)F	392.7